Conformers, computed (isolated molecules, atoms numbered as in the SMILES, hydrogens last, ±0.4 kJ/mol)

C=C[C@@H]1CCC[C@H](C(C)C)C1:

| conformer | shape | energy above the lowest (kJ/mol) |
| --- | --- | --- |
| 1 | C1-C2-C3-C4 -119°; C6-C7-C8-C9 180°; C2 on C3 equatorial; C8 on C7 equatorial | 0.0 |
| 2 | C1-C2-C3-C4 121°; C6-C7-C8-C9 167°; C2 on C3 equatorial; C8 on C7 equatorial | 1.4 |
| 3 | C1-C2-C3-C4 4°; C6-C7-C8-C9 168°; C2 on C3 equatorial; C8 on C7 equatorial | 1.5 |
| 4 | C1-C2-C3-C4 -118°; C6-C7-C8-C9 -172° | 24.6 |
| 5 | C1-C2-C3-C4 -117°; C6-C7-C8-C9 -59° | 25.4 |

O=C(O)CCC[C@@H](F)Cl:

| conformer | shape | energy above the lowest (kJ/mol) |
| --- | --- | --- |
| 1 | O1-C2-O3-H10 1°; O1-C2-C4-C5 8°; C2-C4-C5-C6 70°; C4-C5-C6-C7 -173°; C5-C6-C7-F8 177° | 0.0 |
| 2 | O1-C2-O3-H10 0°; O1-C2-C4-C5 4°; C2-C4-C5-C6 68°; C4-C5-C6-C7 174°; C5-C6-C7-F8 -59° | 2.1 |
| 3 | O1-C2-O3-H10 0°; O1-C2-C4-C5 97°; C2-C4-C5-C6 -54°; C4-C5-C6-C7 -52°; C5-C6-C7-F8 -176° | 3.0 |
| 4 | O1-C2-O3-H10 0°; O1-C2-C4-C5 6°; C2-C4-C5-C6 -178°; C4-C5-C6-C7 -179°; C5-C6-C7-F8 63° | 3.2 |
| 5 | O1-C2-O3-H10 1°; O1-C2-C4-C5 8°; C2-C4-C5-C6 70°; C4-C5-C6-C7 177°; C5-C6-C7-F8 63° | 3.4 |

CCOc1cc(NC(C)=O)nc2ncnnc12:

| conformer | shape | energy above the lowest (kJ/mol) |
| --- | --- | --- |
| 1 | C1-C2-O3-C4 -180°; C2-O3-C4-C5 0°; C5-C6-N7-C8 1°; C6-N7-C8-C9 177° | 0.0 |
| 2 | C1-C2-O3-C4 180°; C2-O3-C4-C5 0°; C5-C6-N7-C8 0°; C6-N7-C8-C9 178° | 0.2 |
| 3 | C1-C2-O3-C4 80°; C2-O3-C4-C5 1°; C5-C6-N7-C8 -2°; C6-N7-C8-C9 -178° | 4.4 |
| 4 | C1-C2-O3-C4 -177°; C2-O3-C4-C5 177°; C5-C6-N7-C8 0°; C6-N7-C8-C9 179° | 12.2 |
| 5 | C1-C2-O3-C4 180°; C2-O3-C4-C5 0°; C5-C6-N7-C8 -180°; C6-N7-C8-C9 1° | 14.3 |

Cc1cocc1OC[C@@H](C(F)F)[C@@H](C)n1ccnn1:

| conformer | shape | energy above the lowest (kJ/mol) |
| --- | --- | --- |
| 1 | C5-C6-O7-C8 2°; C6-O7-C8-C9 -173°; O7-C8-C9-C10 -49°; C8-C9-C10-F11 -50°; C8-C9-C13-C14 -180° | 0.0 |
| 2 | C5-C6-O7-C8 -2°; C6-O7-C8-C9 -177°; O7-C8-C9-C10 62°; C8-C9-C10-F11 78°; C8-C9-C13-C14 -169° | 0.8 |
| 3 | C5-C6-O7-C8 3°; C6-O7-C8-C9 174°; O7-C8-C9-C10 174°; C8-C9-C10-F11 -77°; C8-C9-C13-C14 166° | 1.2 |
| 4 | C5-C6-O7-C8 -1°; C6-O7-C8-C9 -177°; O7-C8-C9-C10 -67°; C8-C9-C10-F11 -177°; C8-C9-C13-C14 42° | 1.3 |

CP(C)COCC(F)F:

| conformer | shape | energy above the lowest (kJ/mol) |
| --- | --- | --- |
| 1 | C1-P2-C4-O5 -50°; P2-C4-O5-C6 -179°; C4-O5-C6-C7 -177°; O5-C6-C7-F8 70° | 0.0 |
| 2 | C1-P2-C4-O5 -50°; P2-C4-O5-C6 179°; C4-O5-C6-C7 91°; O5-C6-C7-F8 174° | 1.5 |
| 3 | C1-P2-C4-O5 53°; P2-C4-O5-C6 -176°; C4-O5-C6-C7 87°; O5-C6-C7-F8 67° | 4.9 |
| 4 | C1-P2-C4-O5 -177°; P2-C4-O5-C6 -75°; C4-O5-C6-C7 -175°; O5-C6-C7-F8 70° | 5.3 |
| 5 | C1-P2-C4-O5 51°; P2-C4-O5-C6 180°; C4-O5-C6-C7 180°; O5-C6-C7-F8 -59° | 5.8 |

O=C(Oc1ccccc1)C(=O)c1ccc(Cl)cc1:

| conformer | shape | energy above the lowest (kJ/mol) |
| --- | --- | --- |
| 1 | O1-C2-O3-C4 -3°; C2-O3-C4-C5 112°; O1-C2-C10-O11 125°; C2-C10-C12-C13 177° | 0.0 |
| 2 | O1-C2-O3-C4 -1°; C2-O3-C4-C5 109°; O1-C2-C10-O11 123°; C2-C10-C12-C13 -6° | 0.1 |
| 3 | O1-C2-O3-C4 2°; C2-O3-C4-C5 100°; O1-C2-C10-O11 -125°; C2-C10-C12-C13 2° | 0.7 |
| 4 | O1-C2-O3-C4 -2°; C2-O3-C4-C5 67°; O1-C2-C10-O11 123°; C2-C10-C12-C13 -180° | 1.0 |